Calculated tautomers (isolated molecules, 298.15 K, ±0.3 to 0.9 kcal/mol)

tautomer A: tautomer B; ΔH (A to B) (kcal/mol); ΔG (A to B) (kcal/mol)
OC(=NC1CCCc2ccccc2CC1)Nc1ccccc1: O=C(Nc1ccccc1)NC1CCCc2ccccc2CC1; -15.1; -15.7
OC(=Nc1ccccc1)NC1CCCc2ccccc2CC1: O=C(Nc1ccccc1)NC1CCCc2ccccc2CC1; -8.9; -9.2
C=CC=C(O)C(=O)c1ccc(Cl)cc1: C=CCC(=O)C(=O)c1ccc(Cl)cc1; 3.0; 2.2
CC=CC(=O)C(=O)c1ccc(Cl)cc1: C=CCC(=O)C(=O)c1ccc(Cl)cc1; 4.4; 4.3
CCc1cccc2c1N=C(S)C2: CCc1cccc2cc(S)[nH]c12; -4.4; -4.7
CCc1cccc2c1NC(=S)C2: CCc1cccc2cc(S)[nH]c12; 2.6; 2.1
CC(=O)Cc1cccc(N=C(C)O)c1: CC(=O)Cc1cccc(NC(C)=O)c1; -10.2; -10.5
C=C(O)Cc1cccc(N=C(C)O)c1: CC(=O)Cc1cccc(NC(C)=O)c1; -21.4; -22.5
C=C(O)Nc1cccc(CC(C)=O)c1: CC(=O)Cc1cccc(NC(C)=O)c1; -24.3; -24.9
C=C(O)Cc1cccc(NC(=C)O)c1: CC(=O)Cc1cccc(NC(C)=O)c1; -36.4; -37.6
FC(F)(F)c1ncc(Cc2ccccc2)[nH]1: FC(F)(F)c1nc(Cc2ccccc2)c[nH]1; 0.3; 0.3
C=C(O)OC(CC#N)CN(C)C: CC(=O)OC(CC#N)CN(C)C; -24.7; -26.1
C=C(O)NCNC(=O)OCO: CC(=O)NCNC(=O)OCO; -26.9; -27.7
CC(O)=NCNC(=O)OCO: CC(=O)NCNC(=O)OCO; -15.7; -15.2
CC(=O)NCN=C(O)OCO: CC(=O)NCNC(=O)OCO; -19.5; -20.1
C=C(O)NCN=C(O)OCO: CC(=O)NCNC(=O)OCO; -44.8; -46.2
c1ccc(-c2ncc(C3CC3)[nH]2)cc1: c1ccc(-c2nc(C3CC3)c[nH]2)cc1; -1.5; -1.5
CC[Si](CCl)(C(O)CO)C1C=NN=NC1=S: CC[Si](CCl)(c1cnnnc1S)C(O)CO; -20.4; -20.1
CC[Si](CCl)(c1c[nH]nnc1=S)C(O)CO: CC[Si](CCl)(c1cnnnc1S)C(O)CO; -2.5; -2.4
CC[Si](CCl)(c1cnn[nH]c1=S)C(O)CO: CC[Si](CCl)(c1cnnnc1S)C(O)CO; 6.4; 5.8
ON=c1ccs[nH]1: ONc1ccsn1; -9.6; -9.6
N#Cc1ccc(C=C(O)SCOC(F)(F)F)cc1: N#Cc1ccc(CC(=O)SCOC(F)(F)F)cc1; -12.7; -12.7
CC(C)(C)C=C(O)ON=CCCO: CC(C)(C)CC(=O)ON=CCCO; -25.2; -24.7